## Acidities of COC(=O)c1coc(N)n1 (computed, isolated molecules, 298.15 K, from a machine-learned potential, ±0.5 kcal/mol)

| ion formed | atom | deprotonation enthalpy (kcal/mol) |
| --- | --- | --- |
| COC(=O)c1coc([NH-])n1 | N | 349.7 |